Computed geometry and vibrations of C[S@](=O)C(=N)CCF, C4H8FNOS (isolated molecules, Å, at the energy minimum)

Vibrational wavenumbers, cm⁻¹: 62, 74, 125, 190, 197, 217, 275, 322, 348, 433, 514, 534, 689, 696, 866, 916, 958, 963, 1012, 1044, 1069, 1107, 1121, 1235, 1278, 1315, 1337, 1399, 1423, 1449, 1468, 1480, 1519, 1709, 3052, 3055, 3076, 3103, 3141, 3164, 3165, 3331
Zero-point energy: 3.374 eV
Entropy at 298.15 K (vibrations below 60 cm^-1 counted as 60): 398.7 J/(mol K)
Rotational constants (GHz): 2.923, 1.160, 0.976

16
C4H8FNOS
H 0.5279 0.9276 -2.3139
N 0.6446 1.3026 -1.3625
C -0.1749 0.7337 -0.5944
C -0.3092 1.0594 0.8664
H -1.0875 -2.7948 -0.9046
H -0.6210 -1.8442 0.5344
H 1.8063 1.3786 1.1025
H 0.4946 -1.9580 -0.8593
H -0.6024 2.1066 0.9535
H -1.0930 0.4599 1.3315
F 1.3021 -0.4945 1.6328
O -0.9301 -0.5204 -2.7577
C -0.5464 -1.9226 -0.5478
C 0.9932 0.8618 1.6070
H 0.9130 1.1979 2.6389
S -1.3172 -0.4936 -1.3266